## Enthalpies of isomers, calculated (gas phase, 298.15 K)

### C6H9FO (±0.18 kcal/mol)

isomer        ΔH relative to the lowest isomer listed (kcal/mol)
C=CCCO/C=C\F  0.2
C=CCCO/C=C/F  0.0

### C12H8N6 (±0.8 kcal/mol)

isomer                         ΔH relative to the lowest isomer listed (kcal/mol)
N#Cc1cc2c(cn1)ncc1c(CN)nncc12  0.0
C(=N\c1nnc2cncnc2n1)/c1ccccc1  8.0
c1ccc2c(/N=N/c3cncnn3)ccnc2c1  31.9

### C8H15NOS (±0.2 kcal/mol)

isomer              ΔH relative to the lowest isomer listed (kcal/mol)
CO/C(CSC)=N/CC1CC1  0.0
CO/C(CSC)=N\CC1CC1  3.0

### C8H16N2O2 (±0.5 kcal/mol)

isomer                      ΔH relative to the lowest isomer listed (kcal/mol)
CN(C)COC(=O)[C@@H](N)C1CC1  46.6
CN(C)N[C@@H](C(=O)O)C1CCC1  57.9
CC(=O)CNC(=O)NC(C)(C)C      0.0
CN(C)[C@@H](N)C(=O)OCC1CC1  48.9

### C16H29N3O2 (±0.3 kcal/mol)

isomer                                                          ΔH relative to the lowest isomer listed (kcal/mol)
CN[C@@H]1CC[C@H](C)[C@@H](O)N1C(=O)[C@H]1CNC[C@@H]2CCC[C@H]21   8.3
CN[C@@H]1CC[C@@H](C)[C@H](O)N1C(=O)[C@H]1CNC[C@H]2CCC[C@@H]21   0.2
CN[C@@H]1CC[C@@H](C)[C@@H](O)N1C(=O)[C@H]1CNC[C@H]2CCC[C@@H]21  4.6
CN[C@@H]1CC[C@@H](C)[C@H](O)N1C(=O)[C@H]1CNC[C@@H]2CCC[C@@H]21  0.0

### C11H15FN2O (±0.7 kcal/mol)

isomer                                 ΔH relative to the lowest isomer listed (kcal/mol)
N[C@@H](Cc1ccccc1)C(=O)NCCF            7.9
CC(C)(C)NC(=O)Nc1ccc(F)cc1             0.0
N[C@@H](CF)C(=O)NCCc1ccccc1            8.7
CN(Cc1ccc(F)cc1)C(=O)CCN               17.3
CC(=O)NC[C@@H](CN)c1ccc(F)cc1          8.3
CC(C)[C@@H](O)c1ccc2c(n1)C[C@@H](F)N2  11.7
CCO[C@@H]1c2cnccc2NCC[C@@H]1F          30.3
CN(C)CC(=N)OCc1ccc(F)cc1               38.6
CO/C(CCN)=N/Cc1ccc(F)cc1               36.9
CN(C)CN(C=O)Cc1ccc(F)cc1               28.2
CO/C(CCF)=N/Cc1ccc(N)cc1               32.4